# Reaction thermochemistry, calculated (gas phase, 298.15 K, from a machine-learned potential, ±0.03 eV)

reaction	type	ΔH (eV)	Gibbs energy of reaction (eV)
CN1CCOC(F)C1 + ClCl = CN1CC(F)OC(Cl)C1 + Cl	chlorination of a saturated carbon	-1.248	-1.223
CN1CCOC(F)C1 + ClCl = CN1CC(F)OCC1Cl + Cl	chlorination of a saturated carbon	-1.342	-1.338
CCc1nnc(S)[nH]1 + ClCl = Sc1nnc(CCCl)[nH]1 + Cl	chlorination of a saturated carbon	-1.286	-1.243
CCc1nnc(S)[nH]1 + C = CC + Cc1nnc(S)[nH]1	exchange of groups with methane	0.098	0.064
C#CC1CCN(OC)CC1 + C = C#C + CON1CCC(C)CC1	exchange of groups with methane	0.278	0.283
C#CC1CCN(OC)CC1 + [H][H] = C=CC1CCN(OC)CC1	hydrogenation of the C#C bond to C=C	-1.691	-1.307
O=C=CC=CC1CO1 + C = C=CC=C=O + CC1CO1	exchange of groups with methane	0.189	0.112
O=C=CC=CC1CO1 + Br = O=C=CCC(Br)C1CO1	addition of hydrogen bromide to the C=C bond	-0.588	-0.117